# Enthalpies of isomers (computed, gas phase, 298.15 K)

## C7H10BrN (±0.008 eV)

isomer,enthalpy above the lowest of these (eV)
N#C[C@H]1CC[C@@H](Br)CC1,0.035
N#C[C@H]1CC[C@H](Br)CC1,0.000

## C6H8F2O3 (±0.02 eV)

isomer,enthalpy above the lowest of these (eV)
O=C(/C=C/CO)OCC(F)F,0.140
O=C(CO)CCC(=O)C(F)F,0.000

## C10H12OS (±0.01 eV)

isomer,enthalpy above the lowest of these (eV)
OC/C=C/[C@@H]1C[C@H]1c1cccs1,0.079
OC/C=C\[C@@H]1C[C@H]1c1cccs1,0.073
OC/C=C\[C@@H]1C[C@@H]1c1cccs1,0.071
OC/C=C/[C@@H]1C[C@@H]1c1cccs1,0.000

## C13H18O5S (±0.04 eV)

isomer,enthalpy above the lowest of these (eV)
COc1ccc(C(C)(C)CC(=O)O)c(S(C)(=O)=O)c1,0.037
O=C(O)CO[C@@H]1SCC[C@H]1CCCc1ccc(O)o1,0.000